Calculated positions (Å), relaxed molecules. Atoms in the order of the SMILES, hydrogens last

**CC(=O)C[C@H](CO)N(C)C**

Bonds of each atom but hydrogen, with their lengths:
C1: C2 1.505, H11 1.085, H12 1.091, H13 1.092
C2: C1 1.505, O3 1.211, C4 1.518
O3: C2 1.211
C4: C2 1.518, C5 1.535, H14 1.091, H15 1.090
C5: C4 1.535, C6 1.526, N8 1.463, H16 1.091
C6: C5 1.526, O7 1.408, H17 1.090, H18 1.098
O7: C6 1.408, H19 0.967
N8: C5 1.463, C9 1.454, C10 1.451
C9: N8 1.454, H20 1.088, H21 1.088, H22 1.099
C10: N8 1.451, H23 1.099, H24 1.089, H25 1.088

Angles: C1–C2–O3 122°, C1–C2–C4 117°, O3–C2–C4 120°, C2–C4–C5 110°, C4–C5–C6 111°, C4–C5–N8 115°, C6–C5–N8 109°, C5–C6–O7 111°, C5–N8–C9 114°, C5–N8–C10 112°, C9–N8–C10 111°

C5 [C@H]: H16, C6, N8 anticlockwise seen from C4

| atom | x (Å) | y (Å) | z (Å) |
| --- | --- | --- | --- |
| C1 | 1.877 | 0.175 | 2.728 |
| C2 | 0.987 | 0.948 | 1.793 |
| O3 | 0.374 | 1.930 | 2.150 |
| C4 | 0.872 | 0.446 | 0.365 |
| C5 | -0.590 | 0.122 | 0.027 |
| C6 | -1.055 | -1.126 | 0.771 |
| O7 | -2.374 | -1.462 | 0.412 |
| N8 | -0.883 | -0.040 | -1.397 |
| C9 | 0.015 | -0.949 | -2.090 |
| C10 | -0.960 | 1.231 | -2.093 |
| H11 | 1.866 | 0.623 | 3.716 |
| H12 | 2.894 | 0.158 | 2.334 |
| H13 | 1.539 | -0.862 | 2.780 |
| H14 | 1.227 | 1.249 | -0.283 |
| H15 | 1.510 | -0.424 | 0.209 |
| H16 | -1.201 | 0.957 | 0.372 |
| H17 | -1.037 | -0.938 | 1.845 |
| H18 | -0.371 | -1.961 | 0.569 |
| H19 | -2.451 | -1.185 | -0.511 |
| H20 | 0.063 | -1.904 | -1.571 |
| H21 | -0.368 | -1.128 | -3.092 |
| H22 | 1.036 | -0.552 | -2.184 |
| H23 | 0.006 | 1.752 | -2.144 |
| H24 | -1.302 | 1.061 | -3.113 |
| H25 | -1.675 | 1.880 | -1.592 |

**CC(C)COC(=O)CCCO**

Bonds of each atom but hydrogen, with their lengths:
C1: C2 1.524, H12 1.091, H13 1.092, H14 1.090
C2: C1 1.524, C3 1.523, C4 1.513, H15 1.092
C3: C2 1.523, H16 1.088, H17 1.090, H18 1.092
C4: C2 1.513, O5 1.440, H19 1.090, H20 1.090
O5: C4 1.440, C6 1.337
C6: O5 1.337, O7 1.212, C8 1.502
O7: C6 1.212
C8: C6 1.502, C9 1.534, H21 1.089, H22 1.087
C9: C8 1.534, C10 1.524, H23 1.089, H24 1.092
C10: C9 1.524, O11 1.414, H25 1.095, H26 1.088
O11: C10 1.414, H27 0.963

Angles: C1–C2–C3 111°, C1–C2–C4 109°, C3–C2–C4 111°, C2–C4–O5 108°, C4–O5–C6 115°, O5–C6–O7 123°, O5–C6–C8 113°, O7–C6–C8 124°, C6–C8–C9 111°, C8–C9–C10 113°, C9–C10–O11 113°

| atom | x (Å) | y (Å) | z (Å) |
| --- | --- | --- | --- |
| C1 | 1.026 | -3.374 | 1.134 |
| C2 | 0.037 | -2.216 | 1.089 |
| C3 | -1.393 | -2.722 | 0.955 |
| C4 | 0.406 | -1.301 | -0.058 |
| O5 | -0.458 | -0.150 | -0.007 |
| C6 | -0.256 | 0.760 | -0.965 |
| O7 | 0.580 | 0.635 | -1.834 |
| C8 | -1.134 | 1.969 | -0.809 |
| C9 | -0.409 | 3.086 | -0.048 |
| C10 | 0.984 | 3.378 | -0.594 |
| O11 | 0.994 | 3.557 | -1.997 |
| H12 | 2.051 | -3.023 | 1.264 |
| H13 | 0.982 | -3.954 | 0.210 |
| H14 | 0.791 | -4.046 | 1.959 |
| H15 | 0.123 | -1.640 | 2.013 |
| H16 | -2.103 | -1.899 | 0.919 |
| H17 | -1.655 | -3.364 | 1.796 |
| H18 | -1.504 | -3.307 | 0.040 |
| H19 | 1.440 | -0.964 | 0.010 |
| H20 | 0.274 | -1.797 | -1.020 |
| H21 | -1.378 | 2.318 | -1.811 |
| H22 | -2.051 | 1.696 | -0.293 |
| H23 | -1.021 | 3.984 | -0.113 |
| H24 | -0.322 | 2.822 | 1.008 |
| H25 | 1.674 | 2.576 | -0.312 |
| H26 | 1.359 | 4.300 | -0.154 |
| H27 | 0.960 | 2.676 | -2.385 |

**CC(=O)OCC(O)(O)CCl**

Bonds of each atom but hydrogen, with their lengths:
C1: C2 1.495, H11 1.088, H12 1.084, H13 1.088
C2: C1 1.495, O3 1.205, O4 1.349
O3: C2 1.205
O4: C2 1.349, C5 1.427
C5: O4 1.427, C6 1.527, H14 1.086, H15 1.088
C6: C5 1.527, O7 1.399, O8 1.395, C9 1.521
O7: C6 1.399, H16 0.964
O8: C6 1.395, H17 0.963
C9: C6 1.521, Cl10 1.780, H18 1.085, H19 1.084
Cl10: C9 1.780

Angles: C1–C2–O3 126°, C1–C2–O4 111°, O3–C2–O4 124°, C2–O4–C5 116°, O4–C5–C6 111°, C5–C6–O7 104°, C5–C6–O8 112°, C5–C6–C9 111°, O7–C6–O8 112°, O7–C6–C9 112°, O8–C6–C9 107°, C6–C9–Cl10 111°

| atom | x (Å) | y (Å) | z (Å) |
| --- | --- | --- | --- |
| C1 | 2.734 | 0.597 | -1.258 |
| C2 | 1.764 | 0.597 | -0.120 |
| O3 | 2.035 | 0.369 | 1.032 |
| O4 | 0.521 | 0.899 | -0.549 |
| C5 | -0.491 | 0.959 | 0.455 |
| C6 | -1.156 | -0.400 | 0.659 |
| O7 | -2.010 | -0.187 | 1.747 |
| O8 | -0.222 | -1.407 | 0.903 |
| C9 | -1.926 | -0.811 | -0.587 |
| Cl10 | -2.881 | -2.282 | -0.285 |
| H11 | 2.398 | -0.102 | -2.021 |
| H12 | 3.716 | 0.315 | -0.897 |
| H13 | 2.768 | 1.588 | -1.706 |
| H14 | -1.220 | 1.687 | 0.111 |
| H15 | -0.068 | 1.284 | 1.403 |
| H16 | -2.529 | -0.991 | 1.861 |
| H17 | 0.436 | -1.067 | 1.519 |
| H18 | -2.626 | -0.029 | -0.864 |
| H19 | -1.242 | -1.020 | -1.402 |